Bonds broken and formed, computed (gas phase, 298.15 K, bond dissociation enthalpies in kJ/mol, ±1.9 kJ/mol)

O=C=CCc1ccc(Cl)cc1 + S -> Sc1ccc(Cl)cc1 + CC=C=O: ΔH 19.1 kJ/mol
  broken: C-C in O=C=CCc1ccc(Cl)cc1 383.2, S-H in S 380.5
  formed: C-S in Sc1ccc(Cl)cc1 367.6, C-H in CC=C=O 377.0

C#CCC(=N)Br + [H][H] -> N=CBr + C#CC: ΔH -29.8 kJ/mol
  broken: C-C in C#CCC(=N)Br 324.7, H-H in [H][H] 435.4
  formed: C-H in N=CBr 407.0, C-H in C#CC 382.9

C#CCC(=N)CC + C -> C#CCC(=N)CCC + [H][H]: ΔH 51.3 kJ/mol
  broken: C-H in C#CCC(=N)CC 425.0, C-H in C 438.0
  formed: C-C in C#CCC(=N)CCC 376.3, H-H in [H][H] 435.4